Computed positions (bohr) and forces (hartree/bohr, ±0.00018), distorted molecules. Atoms in the order of the SMILES, hydrogens last

CSCOC(=S)CC(F)(F)F

Energy above the relaxed shape: 0.1145 hartree

atom x y z Fx Fy Fz
C1 -2.461 -0.954 -4.625 0.0870 0.0480 -0.0927
S2 -0.725 2.373 -4.211 -0.0218 -0.0457 0.0137
C3 2.152 1.235 -2.837 -0.0180 -0.1000 -0.0427
O4 1.997 -0.306 -0.509 -0.0072 0.1087 0.0095
C5 1.705 1.553 1.615 0.0125 -0.0127 -0.0283
S6 1.931 4.839 1.912 -0.0054 -0.0819 -0.0186
C7 1.295 -0.202 3.742 -0.0165 -0.0449 0.0261
C8 -1.583 -1.203 4.055 0.0896 0.1253 0.1021
F9 -3.071 0.878 4.570 0.0003 -0.0199 -0.0078
F10 -2.252 -2.264 2.167 -0.0564 -0.0710 -0.1031
F11 -1.636 -2.623 6.117 -0.0086 -0.0146 0.0021
H12 -2.534 -2.003 -3.037 -0.0032 -0.0270 0.0559
H13 -0.977 -1.940 -6.165 -0.0507 0.0225 0.0396
H14 -4.204 -0.317 -5.387 -0.0141 -0.0060 -0.0091
H15 3.190 -0.077 -4.229 -0.0201 0.0157 0.0200
H16 3.203 2.805 -2.768 0.0448 0.0584 0.0216
H17 2.313 -2.212 3.723 -0.0101 0.0513 -0.0079
H18 1.821 0.910 5.350 -0.0019 -0.0062 0.0195

NC(=O)Nc1ccc([N+](=O)[O-])cc1

Energy above the relaxed shape: 0.1160 hartree

atom x y z Fx Fy Fz
N1 -7.170 1.055 -2.342 -0.0621 -0.0069 0.0703
C2 -5.299 0.379 -0.629 -0.0129 0.0550 -0.1664
O3 -5.641 -0.466 1.249 -0.0659 -0.0947 0.2315
N4 -3.034 0.692 -1.443 0.1307 0.0435 -0.0996
C5 -0.534 0.209 -0.432 -0.0647 -0.0069 0.0074
C6 -0.209 -1.005 1.917 0.0319 -0.0079 -0.0413
C7 2.332 -1.613 2.638 -0.0641 0.0285 0.0316
C8 4.280 -0.397 1.339 -0.0224 -0.0520 0.0716
N9 6.900 -0.924 2.425 -0.0764 0.0075 -0.0124
O10 8.489 -0.038 1.063 0.0474 -0.0066 0.0153
O11 6.894 -2.141 4.430 0.0298 0.0192 -0.0298
C12 3.660 0.989 -0.694 0.1531 0.0103 -0.0662
C13 1.444 1.025 -1.907 -0.0281 0.0373 -0.0075
H14 -6.911 0.924 -4.123 0.0088 -0.0055 -0.0504
H15 -8.919 0.298 -1.660 0.0382 0.0192 -0.0214
H16 -2.837 1.497 -3.264 -0.0062 -0.0131 0.0349
H17 -1.917 -1.741 2.704 0.0006 -0.0020 0.0153
H18 2.202 -2.341 4.593 0.0261 -0.0063 -0.0183
H19 5.740 1.495 -1.761 -0.0659 -0.0005 0.0245
H20 1.158 2.280 -3.567 0.0022 -0.0181 0.0110